## Geometry and vibrations (calculated, gas phase, Å, at the energy minimum)

### CC(C)(C)c1ccc(F)nc1, C9H12FN

Frequencies (harmonic, cm-1): 51, 91, 201, 217, 254, 277, 300, 333, 334, 360, 420, 422, 458, 479, 518, 573, 651, 678, 770, 842, 847, 880, 946, 955, 957, 965, 986, 1040, 1048, 1057, 1142, 1153, 1236, 1248, 1290, 1300, 1313, 1337, 1396, 1403, 1417, 1432, 1488, 1491, 1495, 1510, 1514, 1523, 1533, 1631, 1644, 3030, 3030, 3035, 3106, 3108, 3109, 3114, 3116, 3118, 3178, 3210, 3228
Zero-point energy: 507.2 kJ/mol
Entropy at 298.15 K (vibrations below 60 cm^-1 counted as 60): 412.9 J/(mol K)
Rotational constants (GHz): 2.610, 0.647, 0.584

23
CC(C)(C)c1ccc(F)nc1
C -1.8258 -1.3696 2.2814
C 0.4797 0.4206 -0.7887
H -1.2466 1.5019 -1.5701
H 2.4228 1.2264 -1.2252
H -2.1011 -0.4790 -0.7864
H -0.1491 -1.2167 3.6104
N -2.3809 -1.1853 1.1118
H 1.9218 1.4946 0.4418
H 1.0503 -1.4770 -1.6804
H 0.3129 2.1713 -2.0504
C 0.2437 -0.4409 1.6261
C 1.9062 0.7759 -0.3782
H 1.0951 -0.1050 -2.7951
C -1.6165 -0.6179 0.1712
H 1.2616 -0.1602 1.8511
C -0.5268 -1.0279 2.6179
C 0.5444 -0.5554 -1.9684
C -0.2321 1.7043 -1.2291
H -0.2885 2.4164 -0.4056
H -0.4504 -0.8148 -2.3288
H 2.4696 -0.1074 -0.0761
C -0.2940 -0.2185 0.3569
F -2.5964 -1.9358 3.2136

### C#C[C@H]1C[C@H](NC(C)=O)C(=O)O1, C8H9NO3

Frequencies (harmonic, cm-1): 33, 52, 65, 87, 102, 151, 193, 251, 262, 334, 432, 462, 482, 495, 564, 579, 638, 657, 685, 689, 712, 774, 851, 860, 948, 997, 1017, 1040, 1056, 1062, 1082, 1179, 1196, 1216, 1265, 1280, 1326, 1340, 1381, 1399, 1411, 1481, 1494, 1501, 1541, 1748, 1850, 2180, 3026, 3060, 3080, 3119, 3142, 3156, 3172, 3460, 3607
Zero-point energy: 426.0 kJ/mol
Entropy at 298.15 K (vibrations below 60 cm^-1 counted as 60): 456.8 J/(mol K)
Rotational constants (GHz): 1.615, 0.609, 0.488

21
C#C[C@H]1C[C@H](NC(C)=O)C(=O)O1
H -1.4161 0.2098 -1.3202
H 0.5440 -4.8896 -0.4849
C -0.3594 2.7511 2.2944
C 0.0841 -2.8402 -1.3357
H 0.1864 2.6330 3.2286
H -1.5378 -1.1179 -0.1417
H 0.9496 1.9390 0.2169
H -1.3619 3.0934 2.5355
H 0.1428 3.4930 1.6785
C -0.4577 1.4045 1.6267
N 0.2454 1.2636 0.4678
C 0.3624 -0.0307 -0.1413
C -0.2318 -1.5140 -1.8644
O -1.1275 0.4919 2.0769
O 0.9889 -0.8334 -2.2513
C -0.8755 -0.5936 -0.8209
H 0.7425 -0.7662 0.5759
C 0.3265 -3.9278 -0.8794
H -0.8264 -1.6070 -2.7688
O 2.2775 0.7912 -1.3970
C 1.3442 0.0498 -1.2955

### NCCOc1ccc2ccc(C(=O)Nc3ncncn3)cc2c1, C16H15N5O2

Frequencies (harmonic, cm-1): 20, 28, 40, 47, 60, 80, 92, 125, 134, 152, 180, 204, 235, 252, 275, 302, 313, 342, 361, 363, 416, 436, 462, 480, 489, 552, 555, 560, 622, 623, 639, 653, 673, 714, 719, 750, 777, 789, 792, 819, 834, 846, 861, 862, 898, 920, 938, 946, 973, 975, 986, 988, 994, 1010, 1047, 1055, 1109, 1119, 1144, 1150, 1160, 1172, 1182, 1200, 1211, 1244, 1265, 1268, 1284, 1294, 1328, 1349, 1367, 1372, 1405, 1411, 1423, 1433, 1443, 1451, 1462, 1498, 1509, 1512, 1530, 1558, 1607, 1621, 1625, 1651, 1658, 1678, 1753, 3000, 3020, 3077, 3085, 3178, 3180, 3182, 3190, 3193, 3206, 3207, 3212, 3514, 3593, 3600
Zero-point energy: 784.4 kJ/mol
Entropy at 298.15 K (vibrations below 60 cm^-1 counted as 60): 604.0 J/(mol K)
Rotational constants (GHz): 0.364, 0.142, 0.113

38
NCCOc1ccc2ccc(C(=O)Nc3ncncn3)cc2c1
C -3.2927 1.3665 -0.9799
H -1.0477 0.2288 -0.9017
H -5.2143 1.9296 -0.2655
C 2.1604 -3.4268 -0.1347
N 0.3072 -4.9396 1.0504
H 0.2571 -3.4271 2.4515
C -1.3607 2.0244 0.2309
H 0.9686 3.5829 2.1556
N 1.8590 -4.5981 -0.7135
H 3.6692 -3.2341 -1.4403
C 0.7141 -3.7666 1.5313
C -0.6235 0.9657 -0.2361
C 2.6807 1.6249 1.4023
C 0.7339 0.8232 0.1585
C 0.9357 -5.2981 -0.0706
O -2.6608 2.2635 -0.0743
H 4.4680 0.4639 1.2001
H -3.3271 0.3644 -0.5443
C 1.5174 -0.2607 -0.2946
C 0.5273 2.8525 1.4904
H 1.0700 -0.9883 -0.9595
H -5.2039 1.1948 -1.8712
N -4.5970 3.1858 -1.8995
H 3.1233 2.3606 2.0608
C -0.7767 2.9758 1.1060
H 0.6651 -6.2531 -0.5017
C 3.4266 0.5753 0.9360
H -1.3929 3.7932 1.4520
H -5.5198 3.5583 -2.0733
C -4.6816 1.8980 -1.2223
N 3.1149 -2.6938 -0.7927
H -2.7345 1.3395 -1.9186
O 4.8674 -1.2872 -0.7007
H -4.1182 3.8469 -1.3023
C 1.3243 1.7734 1.0279
C 3.6955 -1.4619 -0.4502
N 1.6352 -2.9688 1.0018
C 2.8305 -0.3877 0.0918

### COC(=O)c1cnccc1S(=O)(=O)c1n[nH]cc1C(F)(F)F, C11H8F3N3O4S

Frequencies (harmonic, cm-1): 30, 33, 46, 59, 59, 94, 95, 114, 142, 151, 162, 173, 204, 229, 245, 282, 300, 318, 328, 362, 371, 409, 417, 447, 459, 510, 559, 562, 572, 592, 604, 643, 680, 700, 733, 736, 756, 757, 792, 846, 854, 863, 958, 961, 994, 1006, 1036, 1070, 1093, 1106, 1155, 1176, 1184, 1192, 1202, 1211, 1216, 1227, 1246, 1253, 1289, 1345, 1369, 1396, 1409, 1435, 1449, 1478, 1493, 1504, 1509, 1512, 1599, 1611, 1623, 1793, 3071, 3159, 3187, 3187, 3191, 3226, 3280, 3671
Zero-point energy: 522.5 kJ/mol
Entropy at 298.15 K (vibrations below 60 cm^-1 counted as 60): 604.2 J/(mol K)
Rotational constants (GHz): 0.473, 0.215, 0.191

30
COC(=O)c1cnccc1S(=O)(=O)c1n[nH]cc1C(F)(F)F
O 2.1348 0.1091 2.6515
C 1.7360 1.1946 0.5780
C 3.0046 1.7480 0.4079
F -2.4761 -1.8605 1.5316
C -3.0286 -1.5548 0.3544
C 1.6116 0.0849 1.5689
N -0.7528 -1.5470 -2.4657
C 0.6773 -1.9940 2.0365
S -1.0094 1.2781 0.0427
C -2.0109 -1.3061 -0.7025
C 0.6947 1.7384 -0.1735
H -0.3012 -1.8852 -3.2960
C -1.7223 -2.1495 -1.7502
C -1.1433 -0.2093 -0.8944
F -3.8206 -0.5038 0.5433
H -2.1381 -3.1026 -2.0226
N -0.3853 -0.3596 -1.9683
C 2.2718 3.2315 -1.1555
N 3.2837 2.7338 -0.4442
H 0.1306 -2.7574 1.4963
C 0.9611 2.7792 -1.0492
H 0.1601 3.2313 -1.6136
H 1.6212 -2.3785 2.4117
H 0.0815 -1.6088 2.8592
O 0.9143 -0.9454 1.0841
O -1.7981 2.2717 -0.6132
H 2.5149 4.0376 -1.8345
H 3.8262 1.3620 0.9967
O -1.2351 0.9561 1.4149
F -3.8027 -2.5937 0.0057

### COP(=O)(OC)[C@H](C)C[N+](=O)[O-], C5H12NO5P

Frequencies (harmonic, cm-1): 28, 42, 58, 69, 75, 89, 107, 134, 154, 199, 220, 226, 246, 274, 333, 404, 434, 468, 508, 544, 631, 696, 772, 834, 860, 914, 928, 951, 1044, 1085, 1101, 1135, 1162, 1190, 1192, 1213, 1216, 1239, 1268, 1306, 1342, 1374, 1410, 1424, 1482, 1484, 1486, 1505, 1509, 1512, 1515, 1517, 1518, 1615, 3049, 3053, 3053, 3058, 3098, 3127, 3139, 3139, 3143, 3171, 3171, 3174
Zero-point energy: 498.9 kJ/mol
Entropy at 298.15 K (vibrations below 60 cm^-1 counted as 60): 518.5 J/(mol K)
Rotational constants (GHz): 1.401, 0.485, 0.436

24
COP(=O)(OC)[C@H](C)C[N+](=O)[O-]
H 1.8064 0.8317 -1.1772
O -1.0042 1.4344 0.2787
H -0.9532 2.8321 1.8103
O -0.9971 -0.7036 1.7366
C 0.9833 0.3134 -1.6639
H -2.2736 2.9801 0.6272
H -1.3667 -2.0301 -0.6063
C 0.2886 -0.6331 -0.6879
C -1.6826 2.2875 1.2150
H -1.6482 -0.6412 -1.6916
C -0.9082 -1.3355 -1.3065
H 2.4517 0.7543 2.9420
H 0.2853 1.0592 -2.0398
O -1.0984 -2.0352 -3.5200
H 0.9884 -1.4057 -0.3569
O 1.0516 0.8091 1.4738
H 1.1044 -0.3950 3.1662
H 2.3712 -0.7222 1.9591
P -0.2482 0.1681 0.8319
C 1.7862 0.0543 2.4496
O 0.4762 -2.9107 -2.3134
H 1.3861 -0.2463 -2.5072
H -2.3264 1.6949 1.8604
N -0.4727 -2.1604 -2.4800

### C#CC(=O)/C(N)=C/C=C, C7H7NO

Frequencies (harmonic, cm-1): 72, 106, 125, 149, 192, 266, 318, 363, 394, 420, 491, 517, 614, 637, 659, 680, 690, 762, 810, 863, 925, 961, 1012, 1074, 1178, 1199, 1290, 1327, 1426, 1476, 1626, 1640, 1677, 1690, 2156, 3150, 3160, 3199, 3248, 3457, 3560, 3684
Zero-point energy: 318.4 kJ/mol
Entropy at 298.15 K (vibrations below 60 cm^-1 counted as 60): 398.9 J/(mol K)
Rotational constants (GHz): 2.457, 1.108, 0.765

16
C#CC(=O)/C(N)=C/C=C
C 0.4956 -0.2961 0.7354
C -0.3153 0.3535 -0.1352
C 0.8262 -2.1470 -0.9421
C 1.1439 -1.5687 0.3531
C 0.5977 -2.6663 -2.0064
H 1.5678 -0.4003 2.4184
C -1.7395 2.2515 -0.7521
H 0.7886 1.0832 2.2059
O 1.9287 -2.1222 1.1038
H -1.8470 1.8795 -1.7621
H -0.4546 -0.0892 -1.1115
H 0.3992 -3.1278 -2.9424
C -1.0002 1.5910 0.1522
N 0.7811 0.0951 2.0273
H -0.9246 1.9939 1.1554
H -2.2475 3.1699 -0.4999